## Geometry and vibrations (calculated, isolated molecules, Å, at the energy minimum)

### CN(C)[C@@H]1CO[C@H](c2ccccc2)C1, C12H17NO

Vibrational wavenumbers, cm⁻¹: 16, 24, 61, 110, 137, 186, 215, 245, 266, 279, 329, 354, 401, 409, 454, 494, 530, 562, 613, 626, 666, 711, 766, 830, 862, 891, 916, 934, 943, 954, 990, 1006, 1018, 1030, 1049, 1067, 1086, 1097, 1101, 1110, 1132, 1153, 1172, 1183, 1193, 1205, 1240, 1251, 1262, 1280, 1315, 1318, 1340, 1348, 1361, 1361, 1394, 1414, 1443, 1473, 1485, 1493, 1498, 1501, 1510, 1518, 1532, 1533, 1634, 1655, 2906, 2936, 2942, 2992, 3017, 3054, 3085, 3088, 3096, 3124, 3131, 3137, 3164, 3181, 3191, 3204, 3212
Zero-point energy: 7.377 eV
Entropy at 298.15 K (vibrations below 60 cm^-1 counted as 60): 473.7 J/(mol K)
Rotational constants (GHz): 1.803, 0.328, 0.305

31
C12H17NO
C 2.60 -2.64 1.33
N 1.25 -2.12 1.26
C 0.30 -3.22 1.32
C 1.07 -1.35 0.04
C 1.99 -0.14 -0.03
O 1.34 0.83 -0.84
C -0.02 0.45 -1.06
C -0.95 1.62 -0.92
C -2.24 1.54 -1.44
C -3.13 2.59 -1.28
C -2.74 3.74 -0.60
C -1.46 3.83 -0.08
C -0.56 2.77 -0.24
C -0.29 -0.68 -0.07
H 3.32 -1.83 1.37
H 2.71 -3.22 2.25
H 2.85 -3.29 0.48
H -0.72 -2.84 1.33
H 0.47 -3.79 2.23
H 0.41 -3.91 0.46
H 1.24 -1.98 -0.85
H 2.96 -0.35 -0.47
H 2.14 0.26 0.98
H -0.10 0.06 -2.09
H -2.54 0.65 -1.98
H -4.13 2.51 -1.69
H -3.44 4.56 -0.48
H -1.14 4.72 0.43
H 0.45 2.84 0.15
H -1.09 -1.33 -0.42
H -0.56 -0.27 0.90

### N#Cc1ccc(CC(=S)CCl)cc1, C10H8ClNS

Vibrational wavenumbers, cm⁻¹: 22, 42, 49, 68, 133, 137, 198, 260, 293, 349, 373, 408, 432, 452, 539, 548, 580, 655, 692, 736, 748, 777, 836, 857, 858, 926, 947, 980, 994, 1042, 1114, 1139, 1146, 1199, 1217, 1226, 1249, 1251, 1296, 1319, 1347, 1361, 1444, 1470, 1482, 1546, 1613, 1658, 2282, 3068, 3078, 3130, 3175, 3183, 3189, 3211, 3212
Zero-point energy: 4.187 eV
Entropy at 298.15 K (vibrations below 60 cm^-1 counted as 60): 470.4 J/(mol K)
Rotational constants (GHz): 1.107, 0.320, 0.269

21
C10H8ClNS
N -4.55 1.99 -1.11
C -3.52 1.62 -0.74
C -2.24 1.15 -0.28
C -2.14 -0.06 0.40
C -0.90 -0.50 0.84
C 0.25 0.26 0.61
C 1.61 -0.22 1.06
C 2.39 -0.75 -0.12
S 3.71 -0.02 -0.70
C 1.82 -1.96 -0.81
Cl 1.49 -3.30 0.33
C 0.14 1.47 -0.07
C -1.10 1.92 -0.52
H -3.03 -0.65 0.58
H -0.82 -1.44 1.37
H 2.17 0.60 1.51
H 1.49 -1.01 1.80
H 2.52 -2.33 -1.56
H 0.87 -1.71 -1.28
H 1.02 2.06 -0.26
H -1.18 2.86 -1.05